## Effects of one substituent (calculated, isolated molecules, 298.15 K, ±0.5 kcal/mol)

### Bond dissociation enthalpy

substituent	molecule	product	bond dissociation enthalpy (kcal/mol)
isopropyl	CC(C)C(N)(O)CS(C)(=O)=O	CC(C)C([NH])(O)CS(C)(=O)=O + [H]	101.2
H	CS(=O)(=O)CC(N)O	CS(=O)(=O)CC([NH])O + [H]	101.8
propargyl	C#CCC(N)(O)CS(C)(=O)=O	C#CCC([NH])(O)CS(C)(=O)=O + [H]	104.4
methylsulfonyl	CS(=O)(=O)CC(N)(O)S(C)(=O)=O	CS(=O)(=O)CC([NH])(O)S(C)(=O)=O + [H]	105.1
acetoxy	CC(=O)OC(N)(O)CS(C)(=O)=O	CC(=O)OC([NH])(O)CS(C)(=O)=O + [H]	106.1

substituent	molecule	product	bond dissociation enthalpy (kcal/mol)
dimethylphosphino	CC#CCC(=S)OCP(C)C	[CH2]C#CC + CP(C)CO[C]=S	76.0
H	CC#CCC(=S)OC	[CH2]C#CC + CO[C]=S	76.1
ethynyl	C#CCOC(=S)CC#CC	C#CCO[C]=S + [CH2]C#CC	76.2
chloro	CC#CCC(=S)OCCl	[CH2]C#CC + S=[C]OCCl	77.0
cyanomethyl	CC#CCC(=S)OCCC#N	[CH2]C#CC + N#CCCO[C]=S	78.0

### Deprotonation enthalpy

substituent	molecule	product	deprotonation enthalpy (kcal/mol)
vinyl	C=CCC(=O)OO[N+](=O)[O-]	C=C[CH-]C(=O)OO[N+](=O)[O-]	338.7
propynyl	CC#CCC(=O)OO[N+](=O)[O-]	CC#C[CH-]C(=O)OO[N+](=O)[O-]	339.1
cyanomethyl	N#CCCC(=O)OO[N+](=O)[O-]	N#CC[CH-]C(=O)OO[N+](=O)[O-]	339.9
acetoxy	CC(=O)OCC(=O)OO[N+](=O)[O-]	CC(=O)O[CH-]C(=O)OO[N+](=O)[O-]	345.6
fluoro	O=C(CF)OO[N+](=O)[O-]	O=C([CH-]F)OO[N+](=O)[O-]	348.1